Heats of reaction, computed (gas phase, 298.15 K, machine-learned potential, ±0.6 kcal/mol)

{"reaction": "COCC(C)COC(C)=O + ClCl = CC(=O)OCC(C)COCCl + Cl", "type": "chlorination of a saturated carbon", "reaction_enthalpy_kcal_per_mol": -32.5, "delta_g_kcal_per_mol": -31.4}
{"reaction": "COCC(C)COC(C)=O + C = CC + COCC(C)COC=O", "type": "exchange of groups with methane", "reaction_enthalpy_kcal_per_mol": 9.8, "delta_g_kcal_per_mol": 9.6}
{"reaction": "COCC(C)COC(C)=O + ClCl = COCC(C)COC(=O)CCl + Cl", "type": "chlorination of a saturated carbon", "reaction_enthalpy_kcal_per_mol": -24.2, "delta_g_kcal_per_mol": -22.2}
{"reaction": "COCC(C)COC(C)=O + O = CC(=O)O + COCC(C)CO", "type": "hydrolysis of the C(=O)-O bond", "reaction_enthalpy_kcal_per_mol": 2.9, "delta_g_kcal_per_mol": 1.7}
{"reaction": "COCC(C)CSC + C = COC + CSCC(C)C", "type": "exchange of groups with methane", "reaction_enthalpy_kcal_per_mol": 5.9, "delta_g_kcal_per_mol": 4.0}
{"reaction": "COCC(C)CSC + OO = COCC(C)CS(C)=O + O", "type": "oxidation of the sulfur atom with hydrogen peroxide", "reaction_enthalpy_kcal_per_mol": -53.1, "delta_g_kcal_per_mol": -51.7}
{"reaction": "COCC(C)CSC + ClCl = COCC(CCl)CSC + Cl", "type": "chlorination of a saturated carbon", "reaction_enthalpy_kcal_per_mol": -29.0, "delta_g_kcal_per_mol": -28.7}
{"reaction": "COCC(C)CSC + ClCl = COCC(C)CSCCl + Cl", "type": "chlorination of a saturated carbon", "reaction_enthalpy_kcal_per_mol": -27.9, "delta_g_kcal_per_mol": -27.2}
{"reaction": "CSCC(C)CBr + ClCl = CSCC(C)C(Cl)Br + Cl", "type": "chlorination of a saturated carbon", "reaction_enthalpy_kcal_per_mol": -26.9, "delta_g_kcal_per_mol": -26.1}
{"reaction": "CSCC(C)CBr + C = CC(C)CBr + CSC", "type": "exchange of groups with methane", "reaction_enthalpy_kcal_per_mol": 3.6, "delta_g_kcal_per_mol": 1.6}
{"reaction": "CSCC(C)CBr = C=C(C)CSC + Br", "type": "loss of hydrogen bromide", "reaction_enthalpy_kcal_per_mol": 14.4, "delta_g_kcal_per_mol": 3.4}
{"reaction": "CSCC(C)CBr + N = CSCC(C)CN + Br", "type": "exchange of bromine for amino", "reaction_enthalpy_kcal_per_mol": 6.2, "delta_g_kcal_per_mol": 6.8}
{"reaction": "CSCC(C)CBr + Cl = CSCC(C)CCl + Br", "type": "exchange of bromine for chlorine", "reaction_enthalpy_kcal_per_mol": 2.6, "delta_g_kcal_per_mol": 2.6}
{"reaction": "CSCC(C)CBr + OO = CC(CBr)CS(C)=O + O", "type": "oxidation of the sulfur atom with hydrogen peroxide", "reaction_enthalpy_kcal_per_mol": -52.7, "delta_g_kcal_per_mol": -51.0}
{"reaction": "CSCC(C)CBr + C = CCCBr + CCSC", "type": "exchange of groups with methane", "reaction_enthalpy_kcal_per_mol": 5.0, "delta_g_kcal_per_mol": 2.3}
{"reaction": "CSCC(C)CBr + ClCl = CSC(Cl)C(C)CBr + Cl", "type": "chlorination of a saturated carbon", "reaction_enthalpy_kcal_per_mol": -29.9, "delta_g_kcal_per_mol": -29.2}
{"reaction": "CSCC(C)CC(C)C + C = CCC + CCC(C)CSC", "type": "exchange of groups with methane", "reaction_enthalpy_kcal_per_mol": 4.3, "delta_g_kcal_per_mol": 2.2}
{"reaction": "CSCC(C)CC(C)C + ClCl = CSCC(C)CC(C)CCl + Cl", "type": "chlorination of a saturated carbon", "reaction_enthalpy_kcal_per_mol": -28.7, "delta_g_kcal_per_mol": -28.1}
{"reaction": "CSCC(C)CC(C)C + C = CCC(C)C + CCCSC", "type": "exchange of groups with methane", "reaction_enthalpy_kcal_per_mol": 4.4, "delta_g_kcal_per_mol": 1.6}
{"reaction": "CSCC(C)CC(C)C + OO = CC(C)CC(C)CS(C)=O + O", "type": "oxidation of the sulfur atom with hydrogen peroxide", "reaction_enthalpy_kcal_per_mol": -51.2, "delta_g_kcal_per_mol": -49.3}
{"reaction": "CSCC(C)CC(C)C + ClCl = CSCC(C)(Cl)CC(C)C + Cl", "type": "chlorination of a saturated carbon", "reaction_enthalpy_kcal_per_mol": -31.1, "delta_g_kcal_per_mol": -29.8}
{"reaction": "CSCC(C)CC(F)(F)F + ClCl = CSCC(CCl)CC(F)(F)F + Cl", "type": "chlorination of a saturated carbon", "reaction_enthalpy_kcal_per_mol": -28.9, "delta_g_kcal_per_mol": -28.2}
{"reaction": "CSCC(C)CC(F)(F)F + C = CCC(C)CSC + FC(F)F", "type": "exchange of groups with methane", "reaction_enthalpy_kcal_per_mol": 9.3, "delta_g_kcal_per_mol": 7.1}
{"reaction": "CSCC(C)CC(F)(F)F + OO = CC(CS(C)=O)CC(F)(F)F + O", "type": "oxidation of the sulfur atom with hydrogen peroxide", "reaction_enthalpy_kcal_per_mol": -52.1, "delta_g_kcal_per_mol": -50.4}
{"reaction": "CSCC(C)CC(F)(F)F + C = CC(C)CC(F)(F)F + CSC", "type": "exchange of groups with methane", "reaction_enthalpy_kcal_per_mol": 2.8, "delta_g_kcal_per_mol": 0.8}
{"reaction": "CSCC(C)CC(F)(F)F + ClCl = CSCC(C)C(Cl)C(F)(F)F + Cl", "type": "chlorination of a saturated carbon", "reaction_enthalpy_kcal_per_mol": -25.1, "delta_g_kcal_per_mol": -24.2}
{"reaction": "CSCC(C)CC(N)=O + ClCl = CSCC(C)(Cl)CC(N)=O + Cl", "type": "chlorination of a saturated carbon", "reaction_enthalpy_kcal_per_mol": -30.9, "delta_g_kcal_per_mol": -30.5}
{"reaction": "CSCC(C)CC(N)=O + OO = CC(CC(N)=O)CS(C)=O + O", "type": "oxidation of the sulfur atom with hydrogen peroxide", "reaction_enthalpy_kcal_per_mol": -55.2, "delta_g_kcal_per_mol": -53.3}
{"reaction": "CSCC(C)CC(N)=O + ClCl = CSC(Cl)C(C)CC(N)=O + Cl", "type": "chlorination of a saturated carbon", "reaction_enthalpy_kcal_per_mol": -30.0, "delta_g_kcal_per_mol": -30.0}
{"reaction": "CSCC(C)CC(N)=O + C = CC(C)CC(N)=O + CSC", "type": "exchange of groups with methane", "reaction_enthalpy_kcal_per_mol": 4.5, "delta_g_kcal_per_mol": 1.4}
{"reaction": "CSCC(C)CC(N)=O + O = CSCC(C)CC(=O)O + N", "type": "hydrolysis of the C(=O)-N bond", "reaction_enthalpy_kcal_per_mol": 1.1, "delta_g_kcal_per_mol": 1.1}
{"reaction": "CSCC(C)CC(N)=O + C = CCCC(N)=O + CCSC", "type": "exchange of groups with methane", "reaction_enthalpy_kcal_per_mol": 5.9, "delta_g_kcal_per_mol": 1.7}
{"reaction": "CSCC(C)CCO = C=CC(C)CSC + O", "type": "loss of water", "reaction_enthalpy_kcal_per_mol": 9.2, "delta_g_kcal_per_mol": -2.9}
{"reaction": "CSCC(C)CCO + ClCl = CSCC(CCl)CCO + Cl", "type": "chlorination of a saturated carbon", "reaction_enthalpy_kcal_per_mol": -29.1, "delta_g_kcal_per_mol": -29.1}
{"reaction": "CSCC(C)CCO + C = CC(C)CCO + CSC", "type": "exchange of groups with methane", "reaction_enthalpy_kcal_per_mol": 4.6, "delta_g_kcal_per_mol": 1.9}
{"reaction": "CSCC(C)CCO = CSCC(C)CC=O + [H][H]", "type": "loss of hydrogen from the alcohol", "reaction_enthalpy_kcal_per_mol": 16.5, "delta_g_kcal_per_mol": 7.0}
{"reaction": "CSCC(C)CCO + ClCl = CSC(Cl)C(C)CCO + Cl", "type": "chlorination of a saturated carbon", "reaction_enthalpy_kcal_per_mol": -29.7, "delta_g_kcal_per_mol": -29.4}
{"reaction": "CSCC(C)CCO + C = CCCO + CCCSC", "type": "exchange of groups with methane", "reaction_enthalpy_kcal_per_mol": 5.3, "delta_g_kcal_per_mol": 1.7}
{"reaction": "CSCC(C)CCO + OO = CC(CCO)CS(C)=O + O", "type": "oxidation of the sulfur atom with hydrogen peroxide", "reaction_enthalpy_kcal_per_mol": -52.7, "delta_g_kcal_per_mol": -50.4}
{"reaction": "CSCC(C)CS + ClCl = CSCC(CS)CCl + Cl", "type": "chlorination of a saturated carbon", "reaction_enthalpy_kcal_per_mol": -28.8, "delta_g_kcal_per_mol": -28.4}
{"reaction": "CSCC(C)CS + ClCl = CC(CS)CSCCl + Cl", "type": "chlorination of a saturated carbon", "reaction_enthalpy_kcal_per_mol": -27.5, "delta_g_kcal_per_mol": -26.7}
{"reaction": "CSCC(C)CS + OO = CC(CS)CS(C)=O + O", "type": "oxidation of the sulfur atom with hydrogen peroxide", "reaction_enthalpy_kcal_per_mol": -53.1, "delta_g_kcal_per_mol": -51.1}
{"reaction": "CSCC(C)CS + C = CS + CSCC(C)C", "type": "exchange of groups with methane", "reaction_enthalpy_kcal_per_mol": 4.4, "delta_g_kcal_per_mol": 1.9}
{"reaction": "CSCC(C)CS + C = CC(C)CS + CSC", "type": "exchange of groups with methane", "reaction_enthalpy_kcal_per_mol": 4.0, "delta_g_kcal_per_mol": 1.9}
{"reaction": "CSCC(C)CS(C)(=O)=O + C = CC(C)CS(C)(=O)=O + CSC", "type": "exchange of groups with methane", "reaction_enthalpy_kcal_per_mol": 4.8, "delta_g_kcal_per_mol": 2.5}
{"reaction": "CSCC(C)CS(C)(=O)=O + OO = CC(CS(C)=O)CS(C)(=O)=O + O", "type": "oxidation of the sulfur atom with hydrogen peroxide", "reaction_enthalpy_kcal_per_mol": -52.1, "delta_g_kcal_per_mol": -50.1}
{"reaction": "CSCC(C)CS(C)(=O)=O + C = CCCSC + CCS(C)(=O)=O", "type": "exchange of groups with methane", "reaction_enthalpy_kcal_per_mol": 5.2, "delta_g_kcal_per_mol": 1.8}
{"reaction": "CSCC(C)CS(C)(=O)=O + ClCl = CSCC(C)C(Cl)S(C)(=O)=O + Cl", "type": "chlorination of a saturated carbon", "reaction_enthalpy_kcal_per_mol": -25.0, "delta_g_kcal_per_mol": -24.7}
{"reaction": "CSCC(C)CS(C)(=O)=O + ClCl = CC(CSCCl)CS(C)(=O)=O + Cl", "type": "chlorination of a saturated carbon", "reaction_enthalpy_kcal_per_mol": -27.1, "delta_g_kcal_per_mol": -26.1}
{"reaction": "CSCC(C)CSC + C = CCCSC + CCSC", "type": "exchange of groups with methane", "reaction_enthalpy_kcal_per_mol": 5.1, "delta_g_kcal_per_mol": 2.2}
{"reaction": "CSCC(C)CSC + ClCl = CSCC(C)(Cl)CSC + Cl", "type": "chlorination of a saturated carbon", "reaction_enthalpy_kcal_per_mol": -32.3, "delta_g_kcal_per_mol": -31.0}
{"reaction": "CSCC(C)CSC + OO = CSCC(C)CS(C)=O + O", "type": "oxidation of the sulfur atom with hydrogen peroxide", "reaction_enthalpy_kcal_per_mol": -52.5, "delta_g_kcal_per_mol": -50.7}
{"reaction": "CSCC(C)CSC + ClCl = CSCC(C)CSCCl + Cl", "type": "chlorination of a saturated carbon", "reaction_enthalpy_kcal_per_mol": -27.2, "delta_g_kcal_per_mol": -26.1}
{"reaction": "C#CCC(N)CC#N + ClCl = C#CCC(N)C(Cl)C#N + Cl", "type": "chlorination of a saturated carbon", "reaction_enthalpy_kcal_per_mol": -24.6, "delta_g_kcal_per_mol": -23.9}
{"reaction": "C#CCC(N)CC#N + C = C#CCC(N)CC + C#N", "type": "exchange of groups with methane", "reaction_enthalpy_kcal_per_mol": 10.3, "delta_g_kcal_per_mol": 9.9}
{"reaction": "C#CCC(N)CC#N + [H][H] = C=CCC(N)CC#N", "type": "hydrogenation of the C#C bond to C=C", "reaction_enthalpy_kcal_per_mol": -40.3, "delta_g_kcal_per_mol": -31.5}
{"reaction": "C#CCC(N)CC#N + O = C#CCC(N)CC(N)=O", "type": "addition of water to the C≡N bond", "reaction_enthalpy_kcal_per_mol": -18.7, "delta_g_kcal_per_mol": -7.1}
{"reaction": "C#CCC(N)CC#N + C = C#CCCN + CCC#N", "type": "exchange of groups with methane", "reaction_enthalpy_kcal_per_mol": 6.2, "delta_g_kcal_per_mol": 3.8}
{"reaction": "C#CCC(N)CC#N + ClCl = C#CC(Cl)C(N)CC#N + Cl", "type": "chlorination of a saturated carbon", "reaction_enthalpy_kcal_per_mol": -26.6, "delta_g_kcal_per_mol": -25.9}
{"reaction": "C#CCC(N)CC(=O)OC + C = C#CCC + COC(=O)CCN", "type": "exchange of groups with methane", "reaction_enthalpy_kcal_per_mol": 6.4, "delta_g_kcal_per_mol": 4.0}
{"reaction": "C#CCC(N)CC(=O)OC + ClCl = C#CC(Cl)C(N)CC(=O)OC + Cl", "type": "chlorination of a saturated carbon", "reaction_enthalpy_kcal_per_mol": -26.8, "delta_g_kcal_per_mol": -25.8}
{"reaction": "C#CCC(N)CC(=O)OC + ClCl = C#CCC(N)CC(=O)OCCl + Cl", "type": "chlorination of a saturated carbon", "reaction_enthalpy_kcal_per_mol": -28.0, "delta_g_kcal_per_mol": -27.3}
{"reaction": "C#CCC(N)CC(=O)OC + C = C#CCC(C)N + COC(C)=O", "type": "exchange of groups with methane", "reaction_enthalpy_kcal_per_mol": 3.3, "delta_g_kcal_per_mol": 0.3}
{"reaction": "C#CCC(N)CC(=O)OC + [H][H] = C=CCC(N)CC(=O)OC", "type": "hydrogenation of the C#C bond to C=C", "reaction_enthalpy_kcal_per_mol": -39.5, "delta_g_kcal_per_mol": -30.9}
{"reaction": "C#CCC(N)CC(=O)OC + O = C#CCC(N)CC(=O)O + CO", "type": "hydrolysis of the C(=O)-O bond", "reaction_enthalpy_kcal_per_mol": 5.1, "delta_g_kcal_per_mol": 4.5}